**Torsional profiles, computed (gas phase, the rest relaxed at each angle, atoms numbered as in the SMILES, hydrogens last, ±0.4 kJ/mol)**

N[C@@H]1CCCC1=O

H8-N1-C2-C3 angle (degrees): torsional energy (kJ/mol)
-150: 4
-120: 3
-90: 0
-60: 4
-30: 12
0: 19
30: 17
60: 12
90: 10
120: 8
150: 3
180: 1

O=C1C=CC(=O)C(CCl)=C1

C5-C7-C8-Cl9 angle (degrees): torsional energy (kJ/mol)
-150: 4
-120: 7
-90: 4
-60: 7
-30: 27
0: 41
30: 27
60: 7
90: 4
120: 7
150: 4
180: 0

C=C/C=C/C=C/[SiH3]

C1-C2-C3-C4 angle (degrees): torsional energy (kJ/mol)
-150: 7
-120: 24
-90: 28
-60: 18
-30: 13
0: 14
30: 13
60: 18
90: 28
120: 24
150: 7
180: 0

CC(=O)[C@@H]1CC[C@@H]1C(C)(C)C

C1-C2-C4-C5 angle (degrees): torsional energy (kJ/mol)
-150: 2
-120: 11
-90: 14
-60: 13
-30: 11
0: 12
30: 18
60: 29
90: 42
120: 40
150: 26
180: 5

C#C[C@@H](C)C(=O)O

C2-C3-C5-O6 angle (degrees): torsional energy (kJ/mol)
-150: 2
-120: 0
-90: 1
-60: 3
-30: 3
0: 4
30: 7
60: 7
90: 4
120: 2
150: 3
180: 4